## Tautomeric equilibria (computed, gas phase, 298.15 K, from a machine-learned potential, ±1.9 kJ/mol)

tautomer A	tautomer B	ΔH (A to B) (kJ/mol)	ΔG (A to B) (kJ/mol)
CSC=C(O)NCC1CC1	CSCC(=O)NCC1CC1	-80.6	-80.8
CSCC(O)=NCC1CC1	CSCC(=O)NCC1CC1	-60.7	-61.7
C=CC=C(O)ON=CCl	C=CCC(=O)ON=CCl	-69.2	-71.0